# Reaction energies (calculated, gas phase, 298.15 K, machine-learned potential, ±0.8 kcal/mol)

| reaction | type | heat of reaction (kcal/mol) | ΔG (kcal/mol) | log10 K |
| --- | --- | --- | --- | --- |
| C#Cc1cc(SC)ccc1C(C)=O + hydrogen peroxide, OO → C#Cc1cc(S(C)=O)ccc1C(C)=O + water, O | oxidation of the sulfur atom with hydrogen peroxide | -49.3 | -48.0 | 35.2 |